**Bond dissociation enthalpies, calculated (isolated molecules, 298.15 K, some bonds left out, from a machine-learned potential, ±1.9 kJ/mol)**

**BrC1=NCCO1**

bond,radicals formed,bond dissociation enthalpy (kJ/mol)
C-H,BrC1=NC[CH]O1 + [H] (hydrogen atom),402
C-H,BrC1=N[CH]CO1 + [H] (hydrogen atom),369
C-Br,[Br] (bromine atom) + [C]1=NCCO1,340

**NNc1coc(Br)n1**

bond,radicals formed,bond dissociation enthalpy (kJ/mol)
C-N,[NH]N + Brc1n[c]co1,381
C-Br,NNc1co[c]n1 + [Br] (bromine atom),352
N-H,[NH]Nc1coc(Br)n1 + [H] (hydrogen atom),339
N-H,N[N]c1coc(Br)n1 + [H] (hydrogen atom),324
N-N,[NH2] (amino radical) + [NH]c1coc(Br)n1,215

**OC1(F)CCC1**

bond,radicals formed,bond dissociation enthalpy (kJ/mol)
C-F,O[C]1CCC1 + [F] (fluorine atom),504
C-O,[OH] (hydroxyl radical) + F[C]1CCC1,441
C-H,OC1(F)[CH]CC1 + [H] (hydrogen atom),426
O-H,[O]C1(F)CCC1 + [H] (hydrogen atom),426
C-H,OC1(F)C[CH]C1 + [H] (hydrogen atom),423

**CC(=O)OCNCCN**

bond,radicals formed,bond dissociation enthalpy (kJ/mol)
N-H,CC(=O)OCNCC[NH] + [H] (hydrogen atom),419
C-O,C[C]=O (acetyl radical) + NCCNC[O],418
C-H,[CH2]C(=O)OCNCCN + [H] (hydrogen atom),413
C-H,CC(=O)O[CH]NCCN + [H] (hydrogen atom),410
N-H,CC(=O)OC[N]CCN + [H] (hydrogen atom),406
C-H,CC(=O)OCN[CH]CN + [H] (hydrogen atom),394
C-C,[CH3] (methyl radical) + NCCNCO[C]=O,389
C-H,CC(=O)OCNC[CH]N + [H] (hydrogen atom),386
C-N,CC(=O)OC[NH] + [CH2]CN,369
C-N,[CH2]OC(C)=O + [NH]CCN,367
C-N,[CH2]CNCOC(C)=O + [NH2] (amino radical),361
C-O,CC([O])=O + [CH2]NCCN,361
C-C,[CH2]NCOC(C)=O + [CH2]N,320

**ON=CCOC(F)(F)F**

bond,radicals formed,bond dissociation enthalpy (kJ/mol)
C-F,ON=CCO[C](F)F + [F] (fluorine atom),536
C-H,ON=[C]COC(F)(F)F + [H] (hydrogen atom),448
C-O,[O]CC=NO + F[C](F)F,436
C-C,[CH]=NO + [CH2]OC(F)(F)F,401
O-H,[O]N=CCOC(F)(F)F + [H] (hydrogen atom),359
C-H,ON=C[CH]OC(F)(F)F + [H] (hydrogen atom),357
C-O,[CH2]C=NO + [O]C(F)(F)F,343
N-O,[OH] (hydroxyl radical) + [N]=CCOC(F)(F)F,267

**COC(=O)C1=CC1**

bond,radicals formed,bond dissociation enthalpy (kJ/mol)
C-H,COC(=O)C1=[C]C1 + [H] (hydrogen atom),460
C-C,CO[C]=O + [C]1=CC1,424
C-H,[CH2]OC(=O)C1=CC1 + [H] (hydrogen atom),415
C-H,COC(=O)C1=C[CH]1 + [H] (hydrogen atom),397
C-O,C[O] (methoxy radical) + O=[C]C1=CC1,389
C-O,[CH3] (methyl radical) + [O]C(=O)C1=CC1,368

**CN=C(CC1CC1)OC**

bond,radicals formed,bond dissociation enthalpy (kJ/mol)
C-H,CN=C(CC1[CH]C1)OC + [H] (hydrogen atom),456
C-H,CN=C(C[C]1CC1)OC + [H] (hydrogen atom),444
C-H,[CH2]OC(CC1CC1)=NC + [H] (hydrogen atom),414
C-O,CN=[C]CC1CC1 + C[O] (methoxy radical),399
C-C,[CH2]C(=NC)OC + [CH]1CC1,382
C-C,CN=[C]OC + [CH2]C1CC1,378
C-H,[CH2]N=C(CC1CC1)OC + [H] (hydrogen atom),373
C-H,CN=C([CH]C1CC1)OC + [H] (hydrogen atom),372
C-N,[CH3] (methyl radical) + COC(=[N])CC1CC1,327
C-O,CN=C([O])CC1CC1 + [CH3] (methyl radical),299

**Sc1cocc1Cl**

bond,radicals formed,bond dissociation enthalpy (kJ/mol)
C-H,Sc1co[c]c1Cl + [H] (hydrogen atom),507
C-Cl,Sc1[c]coc1 + [Cl] (chlorine atom),425
C-S,[SH] (sulfanyl radical) + Clc1[c]coc1,399
S-H,[S]c1cocc1Cl + [H] (hydrogen atom),329